Conformers (computed, isolated molecules, atoms numbered as in the SMILES, hydrogens last, ±0.1 kcal/mol)

CO[C@@H]1Cc2nnncc2N(B(O)O)[C@@](C)(Sc2nnsn2)[C@H]1Br:

conformer  shape                                                                                                       relative energy (kcal/mol)
1          C1-O2-C3-C4 -69°; C10-N11-B12-O13 -17°; N11-B12-O13-H32 175°; N11-B12-O14-H33 -16°; N11-C15-S17-C18 -165°   0.00
2          C1-O2-C3-C4 -73°; C10-N11-B12-O13 -11°; N11-B12-O13-H32 -3°; N11-B12-O14-H33 179°; N11-C15-S17-C18 45°      1.83
3          C1-O2-C3-C4 -86°; C10-N11-B12-O13 9°; N11-B12-O13-H32 4°; N11-B12-O14-H33 -175°; N11-C15-S17-C18 178°       2.13
4          C1-O2-C3-C4 -153°; C10-N11-B12-O13 177°; N11-B12-O13-H32 -177°; N11-B12-O14-H33 -177°; N11-C15-S17-C18 42°  2.97

CO[C@@H]1Cc2nnncc2N(B(O)O)[C@](C)(Sc2nnsn2)[C@@H]1Br:

conformer  shape                                                                                                        relative energy (kcal/mol)
1          C1-O2-C3-C4 -82°; C10-N11-B12-O13 -171°; N11-B12-O13-H32 11°; N11-B12-O14-H33 -179°; N11-C15-S17-C18 -174°   0.00
2          C1-O2-C3-C4 -157°; C10-N11-B12-O13 -170°; N11-B12-O13-H32 -179°; N11-B12-O14-H33 -177°; N11-C15-S17-C18 65°  3.55
3          C1-O2-C3-C4 -155°; C10-N11-B12-O13 -166°; N11-B12-O13-H32 -174°; N11-B12-O14-H33 -176°; N11-C15-S17-C18 63°  4.26
4          C1-O2-C3-C4 -82°; C10-N11-B12-O13 169°; N11-B12-O13-H32 170°; N11-B12-O14-H33 171°; N11-C15-S17-C18 175°     4.93
5          C1-O2-C3-C4 -168°; C10-N11-B12-O13 -178°; N11-B12-O13-H32 176°; N11-B12-O14-H33 -180°; N11-C15-S17-C18 -37°  5.24

CO[C@@H]1Cc2nsnc2[C@H](C(F)(F)F)C1:

conformer  shape                                   relative energy (kcal/mol)
1          C1-O2-C3-C4 -70°; C9-C10-C11-F12 -174°  0.00
2          C1-O2-C3-C4 -168°; C9-C10-C11-F12 -51°  1.55
3          C1-O2-C3-C4 69°; C9-C10-C11-F12 66°     2.13

CO[C@@H]1Cc2onnc2[C@@H](C)[C@H]1CCO:

conformer  shape                                                                                                                relative energy (kcal/mol)
1          C1-O2-C3-C4 -73°; C10-C12-C13-C14 -146°; C12-C13-C14-O15 -84°; C13-C14-O15-H31 45°; hydrogen bond O15-H···O2 1.81 Å  0.00
2          C1-O2-C3-C4 -82°; C10-C12-C13-C14 176°; C12-C13-C14-O15 54°; C13-C14-O15-H31 173°                                    0.07
3          C1-O2-C3-C4 -71°; C10-C12-C13-C14 -56°; C12-C13-C14-O15 -56°; C13-C14-O15-H31 -179°                                  0.18
4          C1-O2-C3-C4 -83°; C10-C12-C13-C14 175°; C12-C13-C14-O15 51°; C13-C14-O15-H31 64°                                     0.23
5          C1-O2-C3-C4 -81°; C10-C12-C13-C14 -178°; C12-C13-C14-O15 -78°; C13-C14-O15-H31 -80°                                  0.37

CO[C@@H]1Cc2onnc2[C@H](C)[C@@H]1CCO:

conformer  shape                                                                                                               relative energy (kcal/mol)
1          C1-O2-C3-C4 -73°; C10-C12-C13-C14 175°; C12-C13-C14-O15 77°; C13-C14-O15-H31 -73°; hydrogen bond O15-H···O2 1.85 Å  0.00
2          C1-O2-C3-C4 -80°; C10-C12-C13-C14 59°; C12-C13-C14-O15 57°; C13-C14-O15-H31 -180°                                   0.92
3          C1-O2-C3-C4 -80°; C10-C12-C13-C14 59°; C12-C13-C14-O15 57°; C13-C14-O15-H31 68°                                     1.53
4          C1-O2-C3-C4 -86°; C10-C12-C13-C14 156°; C12-C13-C14-O15 71°; C13-C14-O15-H31 176°                                   1.63
5          C1-O2-C3-C4 -82°; C10-C12-C13-C14 59°; C12-C13-C14-O15 174°; C13-C14-O15-H31 177°                                   2.03

CO[C@@H]1Cc2onnc2[C@H](C)[C@H]1CCO:

conformer  shape                                                                                                                relative energy (kcal/mol)
1          C1-O2-C3-C4 -72°; C10-C12-C13-C14 -128°; C12-C13-C14-O15 -67°; C13-C14-O15-H31 13°; hydrogen bond O15-H···O2 1.86 Å  0.00
2          C1-O2-C3-C4 -79°; C10-C12-C13-C14 -176°; C12-C13-C14-O15 -79°; C13-C14-O15-H31 -173°                                 1.32
3          C1-O2-C3-C4 -72°; C10-C12-C13-C14 -139°; C12-C13-C14-O15 62°; C13-C14-O15-H31 66°                                    1.38
4          C1-O2-C3-C4 -70°; C10-C12-C13-C14 -137°; C12-C13-C14-O15 179°; C13-C14-O15-H31 68°                                   1.74
5          C1-O2-C3-C4 -77°; C10-C12-C13-C14 -78°; C12-C13-C14-O15 -63°; C13-C14-O15-H31 -69°                                   1.75